## Proton affinities, computed (gas phase, 298.15 K, from a machine-learned potential, ±2 kJ/mol)

### CC(=O)OCN(C)C(=O)CBr

ion formed,atom,proton affinity (kJ/mol)
CC(=O)OCN(C)C(=[OH+])CBr,O,904.7

### NC(=O)C(NC(=O)c1ccccc1)[N+](=O)[O-]

ion formed,atom,proton affinity (kJ/mol)
NC(=O)C(NC(=[OH+])c1ccccc1)[N+](=O)[O-],O,874.8